Relaxed molecules: calculated positions (Å); atoms in no particular order

atom  x (Å)   y (Å)   z (Å)
C1    1.630   0.077   -0.555
O2    -1.131  -0.385  -1.851
H3    1.494   1.134   -0.757
H4    -0.819  1.713   -0.280
H5    -1.005  -2.067  -0.642
H6    -2.644  2.506   1.233
C7    -1.328  -1.022  -0.603
H8    3.234   -1.428  -0.532
H9    -0.246  -0.599  -2.160
O10   1.645   -0.723  -1.753
C11   0.880   -0.494  0.611
H12   -1.031  -0.781  1.482
H13   1.119   -1.558  0.683
O14   -0.724  1.816   1.835
H15   -2.620  0.892   2.111
C16   -0.643  -0.320  0.569
C17   -1.030  1.133   0.611
C18   2.867   -0.538  -1.030
H19   1.250   -0.011  1.519
C20   -2.098  1.607   1.486
H21   -2.404  -1.013  -0.433
H22   3.606   0.061   -1.544

Bonds of each atom but hydrogen, with their lengths:
C1: H3 1.085, O10 1.441, C11 1.499, C18 1.461
O2: C7 1.415, H9 0.962
C7: O2 1.415, H5 1.094, C16 1.528, H21 1.089
O10: C1 1.441, C18 1.432
C11: C1 1.499, H13 1.093, C16 1.533, H19 1.093
O14: C17 1.435, C20 1.433
C16: C7 1.528, C11 1.533, H12 1.094, C17 1.504
C17: H4 1.084, O14 1.435, C16 1.504, C20 1.460
C18: C1 1.461, H8 1.084, O10 1.432, H22 1.081
C20: H6 1.082, O14 1.433, H15 1.084, C17 1.460

SMILES: OC[C@@H](C[C@H]1CO1)[C@H]1CO1

Atoms in the order of the SMILES: O2, C7, C16, C11, C1, C18, O10, C17, C20, O14

---

atom  x (Å)   y (Å)   z (Å)
H1    -2.558  0.774   0.047
H2    4.125   -2.742  -0.563
C3    -0.034  0.512   -1.039
H4    -3.742  3.953   0.919
C5    1.239   -1.590  -0.519
H6    -1.225  -1.366  0.615
H7    1.622   -3.359  0.861
H8    -1.952  0.240   2.367
C9    2.092   -2.487  0.408
C10   -0.716  1.751   -0.465
C11   2.486   -1.428  -1.419
C12   -0.480  -0.719  1.092
H13   -1.156  2.342   -1.270
H14   2.559   -1.887  1.190
H15   -0.031  -1.300  1.899
H16   -0.769  -0.087  -1.589
H17   2.783   -3.593  -1.346
H18   -4.057  2.495   -0.045
H19   0.733   0.805   -1.758
C20   0.580   -0.355  0.057
H21   0.019   2.384   0.040
H22   -2.776  3.627   -0.529
H23   0.490   -2.199  -1.034
H24   1.357   0.236   0.560
C25   -1.777  1.361   0.555
H26   -0.449  1.134   2.199
H27   2.348   -1.413  -2.498
O28   -2.380  2.487   1.170
C29   -1.171  0.517   1.659
H30   3.058   -0.548  -1.120
C31   -3.279  3.169   0.326
C32   3.059   -2.709  -0.774

Bonds of each atom but hydrogen, with their lengths:
C3: C10 1.526, H16 1.096, H19 1.091, C20 1.526
C5: C9 1.546, C11 1.546, C20 1.514, H23 1.094
C9: C5 1.546, H7 1.089, H14 1.091, C32 1.543
C10: C3 1.526, H13 1.091, H21 1.094, C25 1.523
C11: C5 1.546, H27 1.088, H30 1.091, C32 1.544
C12: H6 1.096, H15 1.091, C20 1.526, C29 1.525
C20: C3 1.526, C5 1.514, C12 1.526, H24 1.098
C25: H1 1.101, C10 1.523, O28 1.418, C29 1.516
O28: C25 1.418, C31 1.409
C29: H8 1.090, C12 1.525, C25 1.516, H26 1.093
C31: H4 1.087, H18 1.094, H22 1.093, O28 1.409
C32: H2 1.087, C9 1.543, C11 1.544, H17 1.088

SMILES: CO[C@H]1CC[C@H](C2CCC2)CC1

Atoms in the order of the SMILES: C31, O28, C25, C10, C3, C20, C5, C11, C32, C9, C12, C29